Calculated enthalpies of homolysis (isolated molecules, 298.15 K, ±0.5 kcal/mol)

c1cc2cnncc2s1

bond,radicals formed,enthalpy of homolysis (kcal/mol)
C-H,[c]1nncc2sccc12 + [H] (hydrogen atom),107.6
C-H,[c]1nncc2ccsc12 + [H] (hydrogen atom),108.1
C-H,[c]1csc2cnncc12 + [H] (hydrogen atom),116.6
C-H,[c]1cc2cnncc2s1 + [H] (hydrogen atom),117.4

CCc1ccc2ccc(C(C)=O)cc2n1

bond,radicals formed,enthalpy of homolysis (kcal/mol)
C-C,[CH3] (methyl radical) + [CH2]c1ccc2ccc(C(C)=O)cc2n1,78.6
C-C,CCc1ccc2ccc([C]=O)cc2n1 + [CH3] (methyl radical),85.4
C-H,C[CH]c1ccc2ccc(C(C)=O)cc2n1 + [H] (hydrogen atom),86.8
C-H,[CH2]C(=O)c1ccc2ccc(CC)nc2c1 + [H] (hydrogen atom),96.6
C-C,CCc1ccc2cc[c]cc2n1 + C[C]=O (acetyl radical),98.3
C-C,[CH2]C (ethyl radical) + CC(=O)c1ccc2cc[c]nc2c1,98.4
C-H,[CH2]Cc1ccc2ccc(C(C)=O)cc2n1 + [H] (hydrogen atom),101.7
C-H,CCc1c[c]c2ccc(C(C)=O)cc2n1 + [H] (hydrogen atom),112.4
C-H,CCc1ccc2[c]cc(C(C)=O)cc2n1 + [H] (hydrogen atom),112.7
C-H,CCc1[c]cc2ccc(C(C)=O)cc2n1 + [H] (hydrogen atom),112.8
C-H,CCc1ccc2c[c]c(C(C)=O)cc2n1 + [H] (hydrogen atom),113.5
C-H,CCc1ccc2ccc(C(C)=O)[c]c2n1 + [H] (hydrogen atom),114.0

CC(C)c1ccccc1C(=O)C1CCCCC1B(O)O

bond,radicals formed,enthalpy of homolysis (kcal/mol)
C-C,[CH3] (methyl radical) + C[CH]c1ccccc1C(=O)C1CCCCC1B(O)O,75.4
C-C,CC(C)c1ccccc1[C]=O + OB(O)C1[CH]CCCC1,81.8
C-H,CC(C)c1ccccc1C(=O)[C]1CCCCC1B(O)O + [H] (hydrogen atom),83.9
C-H,C[C](C)c1ccccc1C(=O)C1CCCCC1B(O)O + [H] (hydrogen atom),87.5
C-H,CC(C)c1ccccc1C(=O)C1CCCC[C]1B(O)O + [H] (hydrogen atom),92.6
C-C,CC(C)c1[c]cccc1 + O=[C]C1CCCCC1B(O)O,95.7
C-C,C[CH]C (isopropyl radical) + O=C(c1[c]cccc1)C1CCCCC1B(O)O,95.9
C-H,CC(C)c1ccccc1C(=O)C1C[CH]CCC1B(O)O + [H] (hydrogen atom),98.7
C-H,CC(C)c1ccccc1C(=O)C1CC[CH]CC1B(O)O + [H] (hydrogen atom),99.1
C-H,CC(C)c1ccccc1C(=O)C1CCC[CH]C1B(O)O + [H] (hydrogen atom),99.1
C-H,CC(C)c1ccccc1C(=O)C1[CH]CCCC1B(O)O + [H] (hydrogen atom),99.2
C-H,[CH2]C(C)c1ccccc1C(=O)C1CCCCC1B(O)O + [H] (hydrogen atom),101.9
C-B,CC(C)c1ccccc1C(=O)C1[CH]CCCC1 + O[B]O,102.2
C-H,CC(C)c1ccc[c]c1C(=O)C1CCCCC1B(O)O + [H] (hydrogen atom),110.1
C-H,CC(C)c1[c]cccc1C(=O)C1CCCCC1B(O)O + [H] (hydrogen atom),111.2
C-H,CC(C)c1c[c]ccc1C(=O)C1CCCCC1B(O)O + [H] (hydrogen atom),112.4
C-H,CC(C)c1cc[c]cc1C(=O)C1CCCCC1B(O)O + [H] (hydrogen atom),113.2
O-H,CC(C)c1ccccc1C(=O)C1CCCCC1B([O])O + [H] (hydrogen atom),115.1
B-O,CC(C)c1ccccc1C(=O)C1CCCCC1[B]O + [OH] (hydroxyl radical),149.7

O=C(OCc1ncon1)c1ccccc1

bond,radicals formed,enthalpy of homolysis (kcal/mol)
C-O,[O]C(=O)c1ccccc1 + [CH2]c1ncon1,77.3
C-H,O=C(O[CH]c1ncon1)c1ccccc1 + [H] (hydrogen atom),88.9
C-O,O=[C]c1ccccc1 + [O]Cc1ncon1,100.6
C-C,[CH2]OC(=O)c1ccccc1 + [c]1ncon1,108.5
C-C,O=[C]OCc1ncon1 + [c]1ccccc1 (phenyl radical),108.6
C-H,O=C(OCc1ncon1)c1cc[c]cc1 + [H] (hydrogen atom),112.8
C-H,O=C(OCc1ncon1)c1c[c]ccc1 + [H] (hydrogen atom),113.0
C-H,O=C(OCc1ncon1)c1[c]cccc1 + [H] (hydrogen atom),113.9
C-H,O=C(OCc1n[c]on1)c1ccccc1 + [H] (hydrogen atom),119.2

OCCCOC=CCl

bond,radicals formed,enthalpy of homolysis (kcal/mol)
C-O,[CH2]CCO + [O]C=CCl,62.3
C-C,[CH2]O + [CH2]COC=CCl,88.7
C-C,[CH2]CO + [CH2]OC=CCl,89.9
C-H,O[CH]CCOC=CCl + [H] (hydrogen atom),93.7
C-Cl,[CH]=COCCCO + [Cl] (chlorine atom),93.9
C-O,[OH] (hydroxyl radical) + [CH2]CCOC=CCl,95.4
C-H,OCC[CH]OC=CCl + [H] (hydrogen atom),96.7
C-O,[O]CCCO + [CH]=CCl,99.9
C-H,OC[CH]COC=CCl + [H] (hydrogen atom),101.1
O-H,[O]CCCOC=CCl + [H] (hydrogen atom),105.7
C-H,OCCCO[C]=CCl + [H] (hydrogen atom),108.4
C-H,OCCCOC=[C]Cl + [H] (hydrogen atom),110.3

CCC(NC(C)=O)NC(=O)c1ccccc1

bond,radicals formed,enthalpy of homolysis (kcal/mol)
C-C,[CH2]C (ethyl radical) + CC(=O)N[CH]NC(=O)c1ccccc1,80.3
C-C,CCC(N[C]=O)NC(=O)c1ccccc1 + [CH3] (methyl radical),88.7
C-C,[CH3] (methyl radical) + [CH2]C(NC(C)=O)NC(=O)c1ccccc1,91.1
C-H,CC[C](NC(C)=O)NC(=O)c1ccccc1 + [H] (hydrogen atom),91.3
C-N,CC[CH]NC(C)=O + [NH]C(=O)c1ccccc1,92.6
C-N,CC[CH]NC(=O)c1ccccc1 + CC([NH])=O,93.1
C-N,CCC([NH])NC(C)=O + O=[C]c1ccccc1,97.3
C-N,CCC([NH])NC(=O)c1ccccc1 + C[C]=O (acetyl radical),97.5
C-H,[CH2]C(=O)NC(CC)NC(=O)c1ccccc1 + [H] (hydrogen atom),98.2
C-H,C[CH]C(NC(C)=O)NC(=O)c1ccccc1 + [H] (hydrogen atom),99.5
C-H,[CH2]CC(NC(C)=O)NC(=O)c1ccccc1 + [H] (hydrogen atom),102.0
C-C,CCC(N[C]=O)NC(C)=O + [c]1ccccc1 (phenyl radical),102.2
N-H,CCC([N]C(C)=O)NC(=O)c1ccccc1 + [H] (hydrogen atom),108.6
N-H,CCC([N]C(=O)c1ccccc1)NC(C)=O + [H] (hydrogen atom),108.9
C-H,CCC(NC(C)=O)NC(=O)c1[c]cccc1 + [H] (hydrogen atom),111.3
C-H,CCC(NC(C)=O)NC(=O)c1cc[c]cc1 + [H] (hydrogen atom),112.8
C-H,CCC(NC(C)=O)NC(=O)c1c[c]ccc1 + [H] (hydrogen atom),112.8

CCN (ethylamine)

bond,radicals formed,enthalpy of homolysis (kcal/mol)
C-C,[CH3] (methyl radical) + [CH2]N,82.5
C-N,[CH2]C (ethyl radical) + [NH2] (amino radical),85.1
C-H,C[CH]N + [H] (hydrogen atom),91.7
N-H,CC[NH] + [H] (hydrogen atom),99.5
C-H,[CH2]CN + [H] (hydrogen atom),101.7

CC(CCl)CS(C)(=O)=O

bond,radicals formed,enthalpy of homolysis (kcal/mol)
C-S,CC(CCl)C[S](=O)=O + [CH3] (methyl radical),71.8
C-S,[CH2]C(C)CCl + C[S](=O)=O,72.3
C-C,C[CH]CS(C)(=O)=O + [CH2]Cl,85.7
C-Cl,[CH2]C(C)CS(C)(=O)=O + [Cl] (chlorine atom),86.1
C-C,[CH3] (methyl radical) + CS(=O)(=O)C[CH]CCl,87.3
C-C,C[CH]CCl + [CH2]S(C)(=O)=O,90.2
C-H,C[C](CCl)CS(C)(=O)=O + [H] (hydrogen atom),94.6
C-H,CC([CH]Cl)CS(C)(=O)=O + [H] (hydrogen atom),97.9
C-H,CC([CH]S(C)(=O)=O)CCl + [H] (hydrogen atom),100.2
C-H,[CH2]C(CCl)CS(C)(=O)=O + [H] (hydrogen atom),102.4
C-H,[CH2]S(=O)(=O)CC(C)CCl + [H] (hydrogen atom),104.5